**Calculated reaction enthalpies from bond strengths (isolated molecules, 298.15 K, bond dissociation enthalpies in kJ/mol, machine-learned potential, ±2 kJ/mol)**

CC(C)C=CC=N + bromine, BrBr -> CC(Br)C=CC=N + bromomethane, CBr: ΔH -26 kJ/mol
  broken: C-C in CC(C)C=CC=N 294, Br-Br in bromine, BrBr 192
  formed: C-Br in CC(Br)C=CC=N 218, C-Br in bromomethane, CBr 294